Distorted molecules: calculated positions (bohr) and forces (hartree/bohr, ±0.00018); atoms in the order of the SMILES, hydrogens last

CC(=O)C[C@H](C)C#N

Energy above the relaxed shape: 0.1920 hartree

{"atoms": ["C", "C", "O", "C", "C", "C", "C", "N", "H", "H", "H", "H", "H", "H", "H", "H", "H"],
 "positions": [[5.12, -0.696, -1.381], [2.037, -1.264, -0.908], [1.571, -3.351, -1.02], [0.87, 0.781, 1.151], [-1.953, -0.087, 0.998], [-3.739, -0.173, -1.148], [-3.461, 1.269, 3.32], [-4.258, 2.651, 4.877], [5.854, 0.548, -0.178], [5.879, -2.225, -2.286], [4.745, 0.761, -3.053], [1.578, 0.895, 2.923], [1.109, 2.748, -0.077], [-2.081, -2.336, 2.045], [-3.521, 2.06, -1.685], [-2.905, -1.5, -2.21], [-5.393, -0.899, -0.81]],
 "forces": [[-0.1298, 0.0505, -0.1013], [0.1463, 0.1154, 0.0952], [-0.0719, -0.1196, -0.0254], [-0.071, 0.0164, -0.1731], [-0.0391, -0.0521, 0.1632], [0.1032, 0.1337, -0.0054], [0.0207, 0.0211, -0.0118], [0.0107, -0.0302, -0.0267], [0.0386, 0.0321, 0.0626], [0.0298, -0.0393, -0.0055], [0.0161, -0.0244, 0.02], [0.0275, -0.005, 0.0503], [-0.007, -0.0435, 0.0407], [0.0146, 0.06, -0.0337], [-0.0231, -0.0593, -0.0125], [0.032, -0.0342, -0.0684], [-0.0977, -0.0216, 0.0318]]}

COC(=O)/C=C\[C@H]1C[C@H]1CO

Energy above the relaxed shape: 0.0768 hartree

{"atoms": ["C", "O", "C", "O", "C", "C", "C", "C", "C", "C", "O", "H", "H", "H", "H", "H", "H", "H", "H", "H", "H", "H", "H"],
 "positions": [[3.272, -6.667, 0.234], [3.646, -4.292, -0.712], [2.223, -2.413, -0.164], [0.018, -2.937, 1.054], [2.898, 0.023, -1.226], [1.678, 2.147, -0.432], [-0.196, 2.536, 1.556], [-1.559, 5.07, 1.656], [-2.897, 2.604, 1.02], [-3.885, 2.086, -1.622], [-4.044, -0.516, -2.063], [4.746, -7.849, -0.423], [1.467, -7.236, -0.549], [3.114, -6.71, 2.271], [4.29, -0.014, -2.496], [2.494, 4.0, -1.41], [0.323, 1.636, 3.411], [-1.153, 6.404, 0.204], [-2.037, 5.822, 3.516], [-4.094, 1.786, 2.381], [-2.51, 2.91, -2.962], [-5.48, 2.78, -1.928], [-2.666, -1.519, -0.989]],
 "forces": [[-0.0405, -0.0213, 0.0097], [0.0613, 0.0326, -0.0223], [-0.1374, -0.0306, 0.0546], [0.0981, 0.0347, -0.049], [-0.0683, 0.0063, 0.0673], [0.0479, 0.0339, -0.0417], [0.0232, -0.006, 0.0338], [-0.0104, -0.0237, 0.0224], [-0.0206, 0.0176, -0.0323], [0.1653, -0.0554, 0.0284], [0.0359, -0.05, 0.0302], [0.0146, -0.0078, -0.006], [-0.0034, -0.0132, 0.0037], [0.0018, 0.0031, 0.0039], [0.0525, 0.0058, -0.0487], [-0.0224, -0.0396, 0.0204], [-0.006, 0.0098, -0.0225], [0.0003, 0.0053, -0.0092], [0.0067, 0.0002, -0.008], [-0.0107, -0.0049, 0.0199], [-0.0041, 0.0024, 0.0006], [-0.1422, 0.063, -0.0232], [-0.0416, 0.0379, -0.0321]]}

COc1ccc([C@H](Cl)CCCC#N)cc1

Energy above the relaxed shape: 0.0187 hartree

{"atoms": ["C", "O", "C", "C", "C", "C", "C", "Cl", "C", "C", "C", "C", "N", "C", "C", "H", "H", "H", "H", "H", "H", "H", "H", "H", "H", "H", "H", "H", "H"],
 "positions": [[1.833, -3.426, -8.963], [1.43, -4.722, -6.583], [1.283, -3.242, -4.539], [1.423, -0.653, -4.453], [1.27, 0.654, -2.177], [0.986, -0.585, 0.029], [0.653, 0.897, 2.452], [3.078, -0.078, 4.726], [-1.874, 0.557, 3.714], [-2.245, 1.884, 6.268], [-1.52, 4.699, 6.114], [-2.825, 6.012, 4.042], [-3.803, 6.964, 2.302], [0.794, -3.166, 0.015], [0.969, -4.602, -2.202], [0.163, -2.193, -9.31], [3.558, -2.321, -8.903], [1.875, -4.873, -10.331], [1.601, 0.41, -6.235], [1.334, 2.7, -2.181], [0.976, 2.794, 2.064], [-3.278, 1.167, 2.342], [-2.23, -1.475, 3.957], [-4.26, 1.669, 6.847], [-1.112, 1.066, 7.691], [-2.083, 5.655, 7.862], [0.364, 4.981, 5.87], [0.626, -4.309, 1.751], [0.936, -6.561, -2.288]],
 "forces": [[-0.0256, 0.0118, 0.0287], [0.0068, 0.0063, -0.026], [-0.0044, -0.0246, 0.0414], [0.0016, 0.0173, -0.0301], [0.0028, 0.0184, -0.0231], [-0.0118, 0.0104, 0.0377], [0.0056, -0.0389, 0.0075], [-0.0004, 0.0044, -0.0045], [-0.0099, -0.0164, 0.0052], [-0.0205, 0.0134, -0.0243], [-0.0672, -0.0009, 0.0123], [-0.0112, 0.0089, -0.0234], [0.0121, -0.0119, 0.0234], [0.0025, -0.0618, -0.0015], [0.0043, 0.0679, -0.0128], [0.0136, -0.0055, -0.0007], [0.0023, 0.0002, -0.0016], [0.0041, -0.0142, -0.0157], [0.0, -0.0048, 0.0134], [0.0011, -0.0008, -0.0021], [0.0099, 0.0354, -0.0047], [-0.0038, 0.0052, 0.0], [0.0022, 0.004, 0.0007], [0.0148, 0.0038, -0.0049], [0.0134, -0.0118, 0.0148], [0.0028, -0.0018, -0.0017], [0.0575, 0.0039, -0.0058], [-0.0003, 0.0141, -0.006], [-0.0025, -0.032, 0.0037]]}

N#CC/N=C/c1ccc(C(F)(F)F)cc1

Energy above the relaxed shape: 0.0184 hartree

{"atoms": ["N", "C", "C", "N", "C", "C", "C", "C", "C", "C", "F", "F", "F", "C", "C", "H", "H", "H", "H", "H", "H", "H"],
 "positions": [[-8.382, 4.801, 4.407], [-6.856, 3.321, 4.784], [-5.081, 1.288, 5.351], [-3.002, 1.551, 3.57], [-2.452, -0.388, 2.154], [-0.415, -0.467, 0.379], [-0.08, -2.659, -1.055], [1.879, -2.773, -2.823], [3.44, -0.708, -3.095], [5.634, -0.872, -5.013], [7.638, -2.169, -3.839], [4.983, -2.1, -7.032], [6.419, 1.384, -5.669], [3.159, 1.465, -1.627], [1.193, 1.569, 0.171], [-4.353, 1.583, 7.251], [-6.032, -0.526, 5.162], [-3.777, -2.203, 2.338], [-1.219, -4.243, -0.843], [2.158, -4.467, -3.885], [4.303, 3.07, -2.012], [0.886, 3.293, 1.18]],
 "forces": [[-0.0197, 0.0227, -0.0068], [0.0092, -0.021, 0.0105], [0.01, 0.0057, -0.0155], [0.0214, -0.0262, -0.0195], [-0.0651, -0.0096, 0.0468], [0.0003, -0.0119, -0.0005], [0.0312, 0.0257, -0.0133], [-0.0128, 0.0016, 0.0162], [0.0242, 0.0068, -0.0133], [-0.0045, -0.0099, 0.0585], [-0.0227, 0.0188, -0.0229], [0.0004, -0.0158, -0.0198], [0.0126, 0.0096, -0.0037], [-0.0234, -0.0131, 0.0062], [0.0277, 0.0066, -0.0319], [-0.0007, -0.0033, 0.0013], [-0.0027, -0.0032, 0.0043], [0.0296, 0.0326, -0.0067], [-0.0229, -0.0228, 0.0067], [0.002, -0.0054, -0.0066], [0.0091, 0.0092, 0.0019], [-0.0031, 0.0027, 0.0081]]}

C[S@](=O)/C=C/c1ccc(C(F)(F)F)cc1

Energy above the relaxed shape: 0.1266 hartree

{"atoms": ["C", "S", "O", "C", "C", "C", "C", "C", "C", "C", "F", "F", "F", "C", "C", "H", "H", "H", "H", "H", "H", "H", "H", "H"],
 "positions": [[-0.667, -8.327, 3.332], [-2.316, -5.415, 4.65], [-4.837, -5.541, 3.438], [-0.589, -3.154, 3.167], [-1.896, -1.502, 1.579], [-0.853, 0.413, 0.161], [1.529, 1.633, 0.862], [2.714, 3.542, -0.683], [1.313, 4.668, -2.591], [2.305, 6.689, -4.225], [1.636, 8.969, -3.034], [4.957, 6.699, -4.053], [1.764, 6.605, -6.32], [-0.925, 3.74, -3.286], [-2.128, 1.426, -1.857], [-0.925, -8.064, 1.22], [-1.563, -9.894, 4.002], [1.16, -7.956, 3.554], [1.446, -3.034, 3.74], [-3.885, -1.96, 1.195], [2.431, 0.876, 2.35], [4.529, 4.278, -0.137], [-2.019, 4.511, -4.698], [-3.794, 0.92, -2.238]],
 "forces": [[-0.0571, 0.0757, -0.0614], [-0.0153, -0.0512, 0.0054], [-0.0036, 0.0066, 0.0038], [0.0062, 0.0452, -0.0325], [-0.0027, -0.079, 0.0458], [0.0546, 0.0773, -0.0189], [-0.0234, 0.0297, -0.0903], [-0.0252, -0.0343, 0.0553], [0.0135, -0.0148, -0.0102], [0.0987, 0.0312, 0.2462], [0.0018, -0.011, -0.0234], [-0.0168, 0.0013, -0.0022], [-0.0668, 0.0054, -0.2256], [-0.0558, -0.0974, 0.062], [0.159, 0.111, -0.0038], [-0.0067, -0.007, 0.0237], [-0.0156, -0.041, 0.0226], [0.081, -0.0023, 0.0236], [-0.0214, 0.002, -0.0092], [0.0083, -0.0015, 0.0069], [0.0359, -0.02, 0.0513], [0.0023, -0.0001, -0.0004], [-0.0203, 0.0159, -0.0308], [-0.1304, -0.0416, -0.0379]]}

O=C[C@H](O)[C@@H](O)CF

Energy above the relaxed shape: 0.1104 hartree

{"atoms": ["O", "C", "C", "O", "C", "O", "C", "F", "H", "H", "H", "H", "H", "H", "H"],
 "positions": [[-0.404, 1.902, 5.084], [0.359, 0.909, 3.495], [0.861, 0.838, 0.918], [-0.354, 3.104, 0.256], [-0.309, -1.321, -0.59], [-2.948, -1.366, -0.241], [0.289, -1.077, -3.382], [2.883, -1.251, -3.724], [1.349, -1.42, 4.446], [2.886, 0.924, 0.483], [-0.821, 3.901, 1.835], [0.436, -3.119, 0.096], [-3.504, 0.364, -0.365], [-0.612, -2.6, -4.428], [-0.338, 0.746, -4.101]],
 "forces": [[-0.131, 0.1971, 0.1947], [0.1656, -0.3065, -0.078], [-0.0056, 0.0383, -0.0587], [-0.0128, 0.0327, -0.0358], [-0.0036, -0.008, 0.0087], [0.0012, 0.0012, 0.0], [0.002, 0.0033, 0.0008], [-0.0005, 0.0004, 0.0002], [-0.011, 0.0328, -0.0291], [-0.0009, -0.0016, 0.0074], [-0.0019, 0.0075, -0.0108], [-0.0001, 0.0023, 0.0014], [-0.0012, 0.0002, -0.0014], [-0.0003, 0.0002, 0.0014], [0.0001, 0.0002, -0.0008]]}

CC#CCO[SiH2]F

Energy above the relaxed shape: 0.1412 hartree

{"atoms": ["C", "C", "C", "C", "O", "Si", "F", "H", "H", "H", "H", "H", "H", "H"],
 "positions": [[-4.356, -3.483, -0.265], [-1.807, -2.422, 0.082], [0.452, -1.298, 0.647], [3.191, -0.623, 1.141], [3.222, 2.192, 1.022], [1.501, 4.3, -0.374], [2.453, 3.854, -3.452], [-4.874, -3.399, 1.624], [-3.743, -5.079, -1.692], [-5.122, -1.686, -1.028], [3.664, -1.116, 2.9], [4.518, -1.148, -0.124], [-1.113, 3.609, -0.326], [2.279, 6.432, 0.082]],
 "forces": [[0.0644, 0.0359, -0.0586], [0.1935, 0.0837, 0.0466], [-0.134, -0.0954, -0.0415], [-0.1012, 0.0823, -0.0327], [0.0116, -0.0116, 0.0225], [-0.0045, -0.1754, -0.0977], [-0.0225, 0.0133, 0.0429], [-0.0304, -0.0354, 0.0327], [-0.0423, 0.0213, 0.0361], [-0.0179, -0.0233, -0.0146], [0.0188, -0.0173, 0.0689], [0.0342, -0.0268, -0.0468], [-0.0154, 0.0058, 0.0027], [0.0459, 0.1431, 0.0395]]}

CN(C)C(=O)C(=O)CC#N

Energy above the relaxed shape: 0.0689 hartree

{"atoms": ["C", "N", "C", "C", "O", "C", "O", "C", "C", "N", "H", "H", "H", "H", "H", "H", "H", "H"],
 "positions": [[-1.446, -3.228, 0.56], [-0.861, -0.917, 1.66], [-2.338, -0.216, 3.947], [0.704, 0.84, 0.869], [1.129, 2.917, 1.738], [2.343, 0.169, -1.299], [3.569, -1.652, -1.443], [2.853, 2.519, -3.379], [0.539, 2.901, -4.564], [-1.634, 3.218, -5.627], [-0.649, -3.393, -1.475], [-0.435, -4.789, 1.721], [-3.279, -3.61, 0.59], [-2.0, 1.586, 4.586], [-4.361, -0.429, 3.399], [-1.792, -1.643, 5.433], [4.16, 1.76, -4.69], [3.478, 4.07, -2.263]],
 "forces": [[0.1162, -0.0501, -0.029], [-0.0251, 0.0503, 0.0473], [-0.0148, -0.0752, -0.0158], [0.0076, -0.0021, -0.0211], [-0.0031, 0.0168, 0.0161], [0.0049, 0.0698, -0.0406], [0.0305, -0.0548, -0.003], [-0.0002, -0.0484, 0.0497], [-0.209, 0.0417, -0.104], [0.169, -0.0268, 0.0836], [-0.0174, 0.0034, 0.0366], [-0.0168, 0.0189, -0.0207], [-0.0824, -0.0113, -0.0009], [0.0134, 0.0404, 0.008], [0.0133, 0.0006, 0.0107], [-0.0118, 0.0158, -0.0115], [0.0191, -0.0037, -0.0089], [0.0066, 0.0144, 0.0034]]}